## Isomers, calculated (isolated molecules, 298.15 K)

### C6H13N3O (±0.009 eV)

{"isomer": "CN[C@H]1CN[C@H](C(N)=O)C1", "delta_h_relative_to_the_lowest_isomer_listed_ev": 0.000}
{"isomer": "CN[C@H]1CN[C@@H](C(N)=O)C1", "delta_h_relative_to_the_lowest_isomer_listed_ev": 0.053}

### C6H5NO4 (±0.02 eV)

{"isomer": "O=C(O)c1ccc(C(=O)O)[nH]1", "delta_h_relative_to_the_lowest_isomer_listed_ev": 0.000}
{"isomer": "NC(=O)c1ccc(C(=O)O)o1", "delta_h_relative_to_the_lowest_isomer_listed_ev": 0.740}
{"isomer": "CC(=O)c1coc(C(=O)O)n1", "delta_h_relative_to_the_lowest_isomer_listed_ev": 1.356}
{"isomer": "N#C/C(O)=C/C(=O)CC(=O)O", "delta_h_relative_to_the_lowest_isomer_listed_ev": 1.508}
{"isomer": "N#CCC(=O)CC(=O)C(=O)O", "delta_h_relative_to_the_lowest_isomer_listed_ev": 1.522}
{"isomer": "CC(=O)Oc1cc(C=O)no1", "delta_h_relative_to_the_lowest_isomer_listed_ev": 2.991}

### C9H17NO2 (±0.01 eV)

{"isomer": "C=C[C@H](OC/C=C/OC)N(C)C", "delta_h_relative_to_the_lowest_isomer_listed_ev": 0.000}
{"isomer": "C=C[C@H](OC/C=C\\OC)N(C)C", "delta_h_relative_to_the_lowest_isomer_listed_ev": 0.070}